## Calculated heats of reaction (gas phase, 298.15 K, ±2 to 6 kJ/mol)

reaction: reaction enthalpy (kJ/mol); Gibbs energy of reaction (kJ/mol)
- CCCCC(=CCO)c1ccc(C(N)=O)c(S)c1 + O ⇌ CCCCC(O)(CCO)c1ccc(C(N)=O)c(S)c1: -50.2; 2.1
- CCCCC(=CCO)c1ccc(C(N)=O)c(S)c1 + Br ⇌ CCCCC(c1ccc(C(N)=O)c(S)c1)C(Br)CO: -66.9; -17.8
- CCCCC1(F)c2cccnc2CCC(C(F)F)C1NOC(C)=O + O[N+](=O)[O-] ⇌ CCCCC1(F)c2ccc([N+](=O)[O-])nc2CCC(C(F)F)C1NOC(C)=O + O: -93.7; -84.9
- CCCCC1(F)c2cccnc2CCC(C(F)F)C1NOC(C)=O + ClCl ⇌ CCCCC1(F)c2cc(Cl)cnc2CCC(C(F)F)C1NOC(C)=O + Cl: -102.7; -97.5
- CCCCCC(C)(C)c1nc(C(=O)OC)ncc1B(O)O + ClCl ⇌ COC(=O)c1ncc(B(O)O)c(C(C)(C)CCCCCCl)n1 + Cl: -105.4; -101.2
- CCCCCC(C)(C)c1nc(C(=O)OC)ncc1B(O)O + O[N+](=O)[O-] ⇌ CCCCCC(C)(C)c1nc(C(=O)OC)nc([N+](=O)[O-])c1B(O)O + O: -110.2; -102.2
- CCCOC1CC1OC + [H][H] ⇌ CCCOCC(C)OC: -160.3; -128.1
- CCCOC1CC1OC + C ⇌ CCC + COC1CC1OC: 25.0; 19.7
- CCCOc1cccc([N+](=O)[O-])c1Cl + C ⇌ CC + CCOc1cccc([N+](=O)[O-])c1Cl: 12.0; 7.9
- CCCOc1cccc([N+](=O)[O-])c1Cl + ClCl ⇌ CCC(Cl)Oc1cccc([N+](=O)[O-])c1Cl + Cl: -133.0; -128.7
- CCCOc1nnn[nH]1 + ClCl ⇌ CCC(Cl)Oc1nnn[nH]1 + Cl: -125.5; -122.4
- CCCOc1nnn[nH]1 + C ⇌ CC + CCOc1nnn[nH]1: 10.6; 6.6
- CCCOc1nnno1 + C ⇌ CCC + COc1nnno1: 26.5; 19.7
- CCCOc1nnno1 + C ⇌ CC + CCOc1nnno1: 11.1; 7.0
- CCCS(=O)(=O)C1CC1 + [H][H] ⇌ CCCS(=O)(=O)C(C)C: -157.6; -123.7
- CCCS(=O)(=O)C1CC1 + [H][H] ⇌ CCCS(=O)(=O)CCC: -148.6; -116.0
- CCCSc1ccnc(CCC(F)F)n1 + ClCl ⇌ CCCSc1ccnc(C(Cl)CC(F)F)n1 + Cl: -115.5; -113.5
- CCCSc1ccnc(CCC(F)F)n1 + C ⇌ CCC + CSc1ccnc(CCC(F)F)n1: 16.8; 7.4
- CCCSc1nnc(S)c(C(NS(=O)(=O)c2conn2)C(C)=O)n1 + NO ⇌ CCCSc1nnc(S)c(C(NS(=O)(=O)c2conn2)C(C)=NO)n1 + O: -52.1; -45.1
- CCCSc1nnc(S)c(C(NS(=O)(=O)c2conn2)C(C)=O)n1 + C ⇌ CC + CCSc1nnc(S)c(C(NS(=O)(=O)c2conn2)C(C)=O)n1: 9.6; 4.9
- CCCSc1snc(F)c1SP(C)CBr + ClCl ⇌ CCC(Cl)Sc1snc(F)c1SP(C)CBr + Cl: -120.5; -115.6
- CCCSc1snc(F)c1SP(C)CBr + N ⇌ CCCSc1snc(F)c1SP(C)CN + Br: 15.5; 19.3
- CCC[Si](C)(C)CCn1nccn1 + C ⇌ CCC[Si](C)(C)C + CCn1nccn1: 7.1; -8.3
- CCC[Si](C)(C)CCn1nccn1 + O[N+](=O)[O-] ⇌ CCC[Si](C)(C)CCn1ncc([N+](=O)[O-])n1 + O: -101.5; -94.9